Enthalpies of isomers, calculated (isolated molecules, 298.15 K)

C5H7ClO4 (±1.9 kJ/mol)

isomer	ΔH relative to the lowest isomer listed (kJ/mol)
COC(=O)[C@@H](O)C(=O)CCl	65.1
O=C(O)[C@@H](O)C(=O)CCCl	0.0

C8H13NO2 (±0.9 kJ/mol)

isomer	ΔH relative to the lowest isomer listed (kJ/mol)
COC(=O)[C@@H]1CN[C@@H]2CC[C@H]21	104.0
COC(=O)[C@@H]1CN[C@H]2CC[C@@H]21	101.9
COC(=O)[C@@H]1CN[C@@H]2CC[C@@H]21	5.4
COC(=O)[C@@H]1CN[C@H]2CC[C@H]21	0.0